Computed conformers (isolated molecules, atoms numbered as in the SMILES, hydrogens last, from a machine-learned potential, ±0.1 kcal/mol)

CN[C@]1(C(C)(C)C)O[C@@H](N(C(C)=O)C(F)(F)F)[C@@H](P(C)C)O1:

| conformer | shape | ΔE (kcal/mol) |
| --- | --- | --- |
| 1 | C1-N2-C3-C4 73°; N2-C3-C4-C5 174°; O8-C9-N10-C11 -123°; C9-N10-C11-C12 165°; C9-N10-C14-F15 28° | 0.00 |
| 2 | C1-N2-C3-C4 -66°; N2-C3-C4-C5 -166°; O8-C9-N10-C11 57°; C9-N10-C11-C12 -162°; C9-N10-C14-F15 87° | 1.33 |
| 3 | C1-N2-C3-C4 -66°; N2-C3-C4-C5 -164°; O8-C9-N10-C11 51°; C9-N10-C11-C12 -163°; C9-N10-C14-F15 -150° | 2.70 |
| 4 | C1-N2-C3-C4 180°; N2-C3-C4-C5 56°; O8-C9-N10-C11 -148°; C9-N10-C11-C12 162°; C9-N10-C14-F15 158° | 2.76 |

CN[C@@]1(C(C)(F)F)C[C@@]1(CCO)[Si](C)(C)C/C=N\O:

| conformer | shape | ΔE (kcal/mol) |
| --- | --- | --- |
| 1 | C1-N2-C3-C4 -76°; N2-C3-C4-C5 -67°; C8-C9-C10-C11 50°; C9-C10-C11-O12 172°; C10-C11-O12-H33 66° | 0.00 |
| 2 | C1-N2-C3-C4 60°; N2-C3-C4-C5 50°; C8-C9-C10-C11 -141°; C9-C10-C11-O12 -166°; C10-C11-O12-H33 -169° | 0.25 |
| 3 | C1-N2-C3-C4 57°; N2-C3-C4-C5 46°; C8-C9-C10-C11 38°; C9-C10-C11-O12 173°; C10-C11-O12-H33 -63° | 0.47 |
| 4 | C1-N2-C3-C4 61°; N2-C3-C4-C5 51°; C8-C9-C10-C11 -136°; C9-C10-C11-O12 -156°; C10-C11-O12-H33 -168° | 0.95 |
| 5 | C1-N2-C3-C4 62°; N2-C3-C4-C5 -83°; C8-C9-C10-C11 69°; C9-C10-C11-O12 -175°; C10-C11-O12-H33 62° | 2.50 |

CN[C@@]1(C(C)(F)F)C[C@]1(CCO)[Si](C)(C)C/C=N\O:

| conformer | shape | ΔE (kcal/mol) |
| --- | --- | --- |
| 1 | C1-N2-C3-C4 -124°; N2-C3-C4-C5 55°; C8-C9-C10-C11 154°; C9-C10-C11-O12 -58°; C10-C11-O12-H33 72°; hydrogen bond N2-H···O12 2.09 Å | 0.00 |
| 2 | C1-N2-C3-C4 -65°; N2-C3-C4-C5 -50°; C8-C9-C10-C11 151°; C9-C10-C11-O12 -44°; C10-C11-O12-H33 -33°; hydrogen bond O12-H···N2 2.00 Å | 2.79 |
| 3 | C1-N2-C3-C4 -66°; N2-C3-C4-C5 -53°; C8-C9-C10-C11 150°; C9-C10-C11-O12 180°; C10-C11-O12-H33 -174° | 3.04 |
| 4 | C1-N2-C3-C4 52°; N2-C3-C4-C5 58°; C8-C9-C10-C11 155°; C9-C10-C11-O12 71°; C10-C11-O12-H33 -135°; hydrogen bond O12-H···O19 1.84 Å | 4.31 |
| 5 | C1-N2-C3-C4 -99°; N2-C3-C4-C5 -56°; C8-C9-C10-C11 149°; C9-C10-C11-O12 -175°; C10-C11-O12-H33 -63° | 4.58 |

CN[C@@]1(C(C)=O)CC[C@H](C(=O)N[C@@]23CCCC[C@H]2CNCC3)N1:

| conformer | shape | ΔE (kcal/mol) |
| --- | --- | --- |
| 1 | C1-N2-C3-C4 58°; N2-C3-C4-C5 51°; C8-C9-C10-O11 69°; C9-C10-N12-C13 -178°; C10-N12-C13-C14 61°; N12 on C13 axial; C22 on C13 equatorial; C19 on C18 equatorial; N12 on C13 axial; C14 on C13 equatorial; C17 on C18 equatorial; hydrogen bond N12-H···N23 2.08 Å | 0.00 |
| 2 | C1-N2-C3-C4 172°; N2-C3-C4-C5 41°; C8-C9-C10-O11 33°; C9-C10-N12-C13 180°; C10-N12-C13-C14 62°; N12 on C13 axial; C22 on C13 equatorial; C19 on C18 equatorial; N12 on C13 axial; C14 on C13 equatorial; C17 on C18 equatorial; hydrogen bond N23-H···O6 2.04 Å | 0.52 |
| 3 | C1-N2-C3-C4 68°; N2-C3-C4-C5 -155°; C8-C9-C10-O11 -154°; C9-C10-N12-C13 174°; C10-N12-C13-C14 62°; N12 on C13 axial; C22 on C13 equatorial; C19 on C18 equatorial; N12 on C13 axial; C14 on C13 equatorial; C17 on C18 equatorial | 2.62 |
| 4 | C1-N2-C3-C4 -100°; N2-C3-C4-C5 47°; C8-C9-C10-O11 34°; C9-C10-N12-C13 177°; C10-N12-C13-C14 64°; N12 on C13 axial; C22 on C13 equatorial; C19 on C18 equatorial; N12 on C13 axial; C14 on C13 equatorial; C17 on C18 equatorial; hydrogen bond N23-H···O6 2.01 Å | 4.20 |
| 5 | C1-N2-C3-C4 71°; N2-C3-C4-C5 42°; C8-C9-C10-O11 32°; C9-C10-N12-C13 161°; C10-N12-C13-C14 70°; hydrogen bond N12-H···N23 2.15 Å; hydrogen bond N23-H···O6 2.11 Å | 5.02 |

CN[C@@]1(C(C)=O)CC[C@H](C(=O)N[C@]23CCCC[C@@H]2CNCC3)N1:

| conformer | shape | ΔE (kcal/mol) |
| --- | --- | --- |
| 1 | C1-N2-C3-C4 171°; N2-C3-C4-C5 41°; C8-C9-C10-O11 35°; C9-C10-N12-C13 178°; C10-N12-C13-C14 -59°; N12 on C13 axial; C22 on C13 equatorial; C19 on C18 equatorial; N12 on C13 axial; C14 on C13 equatorial; C17 on C18 equatorial; hydrogen bond N23-H···O6 2.04 Å | 0.00 |
| 2 | C1-N2-C3-C4 57°; N2-C3-C4-C5 48°; C8-C9-C10-O11 -21°; C9-C10-N12-C13 170°; C10-N12-C13-C14 -58°; N12 on C13 axial; C22 on C13 equatorial; C19 on C18 equatorial; N12 on C13 axial; C14 on C13 equatorial; C17 on C18 equatorial; hydrogen bond N23-H···O6 2.14 Å | 1.78 |
| 3 | C1-N2-C3-C4 64°; N2-C3-C4-C5 -153°; C8-C9-C10-O11 26°; C9-C10-N12-C13 -178°; C10-N12-C13-C14 -61°; N12 on C13 axial; C22 on C13 equatorial; C19 on C18 equatorial; N12 on C13 axial; C14 on C13 equatorial; C17 on C18 equatorial | 1.82 |
| 4 | C1-N2-C3-C4 -67°; N2-C3-C4-C5 175°; C8-C9-C10-O11 77°; C9-C10-N12-C13 173°; C10-N12-C13-C14 -62°; N12 on C13 axial; C22 on C13 equatorial; C19 on C18 equatorial; N12 on C13 axial; C14 on C13 equatorial; C17 on C18 equatorial; hydrogen bond N12-H···N23 2.13 Å | 2.09 |
| 5 | C1-N2-C3-C4 -66°; N2-C3-C4-C5 -49°; C8-C9-C10-O11 78°; C9-C10-N12-C13 170°; C10-N12-C13-C14 -59°; hydrogen bond N12-H···N23 2.13 Å | 3.50 |

CN[C@@]1(C(C)=O)CCC[C@@H]2SCC[C@H]2[C@H]1F:

| conformer | shape | ΔE (kcal/mol) |
| --- | --- | --- |
| 1 | C1-N2-C3-C4 71°; N2-C3-C4-C5 50° | 0.00 |
| 2 | C1-N2-C3-C4 -78°; N2-C3-C4-C5 -25° | 1.51 |
| 3 | C1-N2-C3-C4 58°; N2-C3-C4-C5 65° | 2.42 |
| 4 | C1-N2-C3-C4 -72°; N2-C3-C4-C5 -75° | 2.73 |
| 5 | C1-N2-C3-C4 -168°; N2-C3-C4-C5 76° | 3.10 |